Computed positions (Å), a relaxed molecule. Atoms in the order of the SMILES, hydrogens last

**CC(=O)O/C=C\[C@@H]1C[C@@H]1C(C)=O**

Double bonds: C2=O3, C5=C6, C10=O12

C5=C6 Z: O4 and C7 on the same side

Positions:
C1 1.373 -2.586 3.196
C2 0.252 -1.600 3.083
O3 -0.644 -1.456 3.867
O4 0.384 -0.873 1.940
C5 -0.583 0.086 1.686
C6 -0.490 0.852 0.603
C7 0.608 0.771 -0.373
C8 1.048 1.988 -1.121
C9 0.336 0.906 -1.880
C10 -1.058 1.149 -2.335
C11 -1.577 0.217 -3.398
O12 -1.744 2.036 -1.868
H13 1.291 -3.118 4.136
H14 1.323 -3.287 2.365
H15 2.328 -2.067 3.136
H16 -1.372 0.146 2.418
H17 -1.268 1.583 0.442
H18 1.374 0.047 -0.140
H19 2.101 2.121 -1.309
H20 0.468 2.886 -0.962
H21 0.924 0.250 -2.506
H22 -2.614 0.447 -3.621
H23 -0.972 0.316 -4.300
H24 -1.486 -0.815 -3.058